**Calculated isomers (isolated molecules, 298.15 K)**

C10H18N2 (±0.2 kcal/mol)

| isomer | ΔH relative to the lowest isomer listed (kcal/mol) |
| --- | --- |
| C1C[C@@H]2C[C@@H]3CC[C@@H]3N[C@H]2CN1 | 0.0 |
| C1C[C@@H]2C[C@@H]3CC[C@@H]3N[C@@H]2CN1 | 4.4 |
| C1C[C@@H]2C[C@@H]3CC[C@H]3N[C@@H]2CN1 | 9.6 |
| C1C[C@@H]2C[C@H]3CC[C@@H]3N[C@@H]2CN1 | 12.1 |

C8H16N2S (±0.5 kcal/mol)

| isomer | ΔH relative to the lowest isomer listed (kcal/mol) |
| --- | --- |
| CC[C@@H]1C[C@@H]2CNCN[C@@H]2S1 | 0.0 |
| C1CN[C@@H]2CCCN[C@H]2SC1 | 5.7 |
| CN(C)[C@@H]1CS[C@@H]2CCN[C@H]12 | 10.2 |
| CN(C)[C@@H]1CC[C@H]2[C@@H]1N[C@@H]2S | 26.1 |
| CSN1CCN(C2CC2)CC1 | 37.7 |

C4H8N2O3 (±0.4 kcal/mol)

| isomer | ΔH relative to the lowest isomer listed (kcal/mol) |
| --- | --- |
| CN(CCC(=O)O)N=O | 0.0 |
| CC(=O)OCN(C)N=O | 7.4 |
| CC(=O)OC[C@@H](N)N=O | 11.0 |
| COC(=O)CN(C)N=O | 13.3 |
| CCN(C=O)C[N+](=O)[O-] | 23.8 |
| CC(=O)CN(C)[N+](=O)[O-] | 42.5 |

C6H7F3O (±0.2 kcal/mol)

| isomer | ΔH relative to the lowest isomer listed (kcal/mol) |
| --- | --- |
| O/C=C(\C1CC1)C(F)(F)F | 0.0 |
| O/C=C(/C1CC1)C(F)(F)F | 1.8 |

C11H16N8 (±0.3 kcal/mol)

| isomer | ΔH relative to the lowest isomer listed (kcal/mol) |
| --- | --- |
| CC[C@@H](Nc1nnn[nH]1)[C@@H](N)/C=N/c1ccccn1 | 0.0 |
| CC[C@@H](Nc1nnn[nH]1)[C@H](N)/C=N/c1ccccn1 | 1.2 |
| CC[C@@H](Nc1nnn[nH]1)[C@@H](N)/C=N\c1ccccn1 | 3.7 |
| CC[C@@H](Nc1nnn[nH]1)[C@H](N)/C=N\c1ccccn1 | 6.3 |

C2H2FN5O (±0.19 kcal/mol)

| isomer | ΔH relative to the lowest isomer listed (kcal/mol) |
| --- | --- |
| O/N=C/n1nnnc1F | 0.0 |
| O/N=C\n1nnnc1F | 1.0 |